# Binding of pairs of molecules, calculated (gas phase, best geometry found, against the relaxed molecules far apart, ±0.1 kcal/mol)

| pair | energy gained on contact (kcal/mol) | closest contact |
| --- | --- | --- |
| COCBr with F | 7.5 | O···H 1.71 Å |
| C[SiH2]CC#N with S | 2.9 | N···H 2.76 Å |
| Oc1ccccn1 with [SiH4] | 3.1 | H···H 2.06 Å |
| C=CCN=C=S with C#N | 5.2 | H···N 2.76 Å |

11
COCBr and F, energy gained on contact 7.5 kcal/mol
C -0.243 0.472 -1.180
O 0.013 -0.401 -0.082
C -0.624 -0.042 1.085
Br 0.122 1.588 1.891
H -1.318 0.545 -1.350
H 0.168 1.459 -0.978
H 0.241 0.032 -2.044
H -1.676 0.177 0.925
H -0.470 -0.826 1.815
F 2.290 -1.747 -0.042
H 1.498 -1.256 -0.040

15
C[SiH2]CC#N and S, energy gained on contact 2.9 kcal/mol
C 1.906 -1.385 -0.627
Si 0.607 -0.886 0.606
C -1.011 -0.539 -0.316
C -2.024 0.006 0.571
N -2.785 0.467 1.311
H 2.083 -0.585 -1.346
H 2.848 -1.601 -0.125
H 1.606 -2.278 -1.175
H 0.350 -1.962 1.582
H 0.992 0.340 1.328
H -1.383 -1.457 -0.773
H -0.821 0.186 -1.108
S -0.191 3.082 0.034
H -0.922 3.914 -0.714
H -1.252 2.697 0.752

17
Oc1ccccn1 and [SiH4], energy gained on contact 3.1 kcal/mol
O 1.044 -0.288 -1.943
C 0.721 0.487 -0.889
C 1.242 1.782 -0.837
C 0.904 2.561 0.251
C 0.070 2.035 1.240
C -0.387 0.741 1.083
N -0.070 -0.033 0.033
H 0.594 -1.132 -1.813
H 1.881 2.136 -1.631
H 1.283 3.569 0.334
H -0.214 2.615 2.104
H -1.037 0.286 1.819
Si -1.202 -2.931 0.058
H -0.565 -2.746 -1.261
H -1.756 -4.301 0.083
H -2.304 -1.974 0.237
H -0.204 -2.807 1.132